# Enthalpies of isomers of C4H4FNO2 (computed, isolated molecules, 298.15 K, ±0.18 kcal/mol)

{"isomer": "O=C[C@H]1C(=O)N[C@H]1F", "delta_h_relative_to_the_lowest_isomer_listed_kcal_per_mol": 2.0}
{"isomer": "O=C[C@H]1C(=O)N[C@@H]1F", "delta_h_relative_to_the_lowest_isomer_listed_kcal_per_mol": 0.0}